Bonds broken and formed (computed, gas phase, 298.15 K, bond dissociation enthalpies in kcal/mol, machine-learned potential, ±0.5 kcal/mol):

CC(=O)CC(Br)CO + water (O) -> CC(=O)CC(Br)COO + hydrogen ([H][H]): ΔH 78.2 kcal/mol
  broken: O-H in CC(=O)CC(Br)CO 106.6, O-H in water (O) 118.6
  formed: O-O in CC(=O)CC(Br)COO 42.9, H-H in hydrogen ([H][H]) 104.1

CC(=O)CC(Br)Oc1ccccc1 + methane (C) -> COC(Br)CC(C)=O + benzene (c1ccccc1): ΔH 7.4 kcal/mol
  broken: O-C in CC(=O)CC(Br)Oc1ccccc1 100.4, C-H in methane (C) 104.7
  formed: O-C in COC(Br)CC(C)=O 85.1, C-H in benzene (c1ccccc1) 112.6

CC(=O)CC(C)Br + hydrogen ([H][H]) -> bromoethane (CCBr) + acetone (CC(C)=O): ΔH -7.6 kcal/mol
  broken: C-C in CC(=O)CC(C)Br 83.3, H-H in hydrogen ([H][H]) 104.1
  formed: C-H in bromoethane (CCBr) 98.6, C-H in acetone (CC(C)=O) 96.4

CC(=O)CCC(Br)C(C)=O + chloromethane (CCl) -> methane (C) + CC(=O)CCC(Br)C(=O)CCl: ΔH 0.4 kcal/mol
  broken: H-C in CC(=O)CCC(Br)C(C)=O 96.2, C-Cl in chloromethane (CCl) 83.6
  formed: H-C in methane (C) 104.7, C-Cl in CC(=O)CCC(Br)C(=O)CCl 74.7